**Reaction thermochemistry (computed, gas phase, 298.15 K, machine-learned potential, ±0.5 kcal/mol)**

reaction: type; heat of reaction (kcal/mol); ΔG (kcal/mol)
NCCSCF + chlorine, ClCl = NCC(Cl)SCF + hydrogen chloride, Cl: chlorination of a saturated carbon; -29.5; -29.2
NCCSCF + methane, C = CCSCF + methylamine, CN: exchange of groups with methane; 5.4; 2.9
NCCSCF + methane, C = ethylamine, CCN + CSCF: exchange of groups with methane; 4.1; 1.6
NCCSCF + chlorine, ClCl = NCCSC(F)Cl + hydrogen chloride, Cl: chlorination of a saturated carbon; -28.3; -27.6
NCCSCF + hydrogen peroxide, OO = NCCS(=O)CF + water, O: oxidation of the sulfur atom with hydrogen peroxide; -47.4; -45.8
NCCSCO + hydrogen peroxide, OO = NCCS(=O)CO + water, O: oxidation of the sulfur atom with hydrogen peroxide; -48.6; -47.4
NCCSCO + methane, C = CCSCO + methylamine, CN: exchange of groups with methane; 8.3; 5.1
NCCSCO + chlorine, ClCl = NC(Cl)CSCO + hydrogen chloride, Cl: chlorination of a saturated carbon; -32.0; -32.2
NCCSCO = NCCSC=O + hydrogen, [H][H]: loss of hydrogen from the alcohol; 13.5; 4.1
NCCSCO + methane, C = ethylamine, CCN + CSCO: exchange of groups with methane; 7.1; 3.8
NCCSCO + chlorine, ClCl = NCCSC(O)Cl + hydrogen chloride, Cl: chlorination of a saturated carbon; -27.5; -27.3
NCCSCS + methane, C = CCSCS + methylamine, CN: exchange of groups with methane; 5.3; 3.1
NCCSCS + chlorine, ClCl = NCCSC(S)Cl + hydrogen chloride, Cl: chlorination of a saturated carbon; -26.3; -25.8
NCCSCS + methane, C = ethylamine, CCN + CSCS: exchange of groups with methane; 4.2; 1.7
NCCSCS + hydrogen peroxide, OO = NCCS(=O)CS + water, O: oxidation of the sulfur atom with hydrogen peroxide; -52.7; -50.8
NCCSCS + chlorine, ClCl = NC(Cl)CSCS + hydrogen chloride, Cl: chlorination of a saturated carbon; -33.7; -33.1
NCSCC(F)(F)F + methane, C = CC(F)(F)F + CSCN: exchange of groups with methane; -0.1; -2.0
NCSCC(F)(F)F + hydrogen peroxide, OO = NCS(=O)CC(F)(F)F + water, O: oxidation of the sulfur atom with hydrogen peroxide; -48.7; -47.6
NCSCC(F)(F)F + methane, C = CCSCN + fluoroform, FC(F)F: exchange of groups with methane; 7.7; 5.6
NCSCC(F)(F)F + chlorine, ClCl = NCSC(Cl)C(F)(F)F + hydrogen chloride, Cl: chlorination of a saturated carbon; -23.3; -22.7
NCSCC(F)(F)F + chlorine, ClCl = NC(Cl)SCC(F)(F)F + hydrogen chloride, Cl: chlorination of a saturated carbon; -31.6; -30.9
NCSCC(N)=O + hydrogen peroxide, OO = NCS(=O)CC(N)=O + water, O: oxidation of the sulfur atom with hydrogen peroxide; -54.3; -51.8
NCSCC(N)=O + water, O = ammonia, N + NCSCC(=O)O: hydrolysis of the C(=O)-N bond; 2.3; 2.4
NCSCC(N)=O + chlorine, ClCl = NCSC(Cl)C(N)=O + hydrogen chloride, Cl: chlorination of a saturated carbon; -26.5; -25.6
NCSCC(N)=O + methane, C = acetamide, CC(N)=O + CSCN: exchange of groups with methane; 4.0; 0.2
NCSCC(N)=O + methane, C = CCSCN + formamide, NC=O: exchange of groups with methane; 9.4; 6.8
NCSCC(N)=O + chlorine, ClCl = NC(=O)CSC(N)Cl + hydrogen chloride, Cl: chlorination of a saturated carbon; -30.2; -28.9
NCSCC=O + water, O = NCSCC(O)O: hydration of the carbonyl group; -9.1; 2.9
NCSCC=O + methane, C = formaldehyde, C=O + CCSCN: exchange of groups with methane; 11.6; 10.0
NCSCC=O + methane, C = acetaldehyde, CC=O + CSCN: exchange of groups with methane; 3.7; 1.1
NCSCC=O + methylamine, CN = CN=CCSCN + water, O: imine formation with methylamine; -4.9; -3.7
NCSCC=O + hydrogen cyanide, C#N = N#CC(O)CSCN: addition of hydrogen cyanide to the carbonyl group; -16.2; -4.1
NCSCC=O + methanol, CO = COC(O)CSCN: addition of methanol to the carbonyl group; -13.2; 0.3
NCSCC=O + hydrogen peroxide, OO = NCS(=O)CC=O + water, O: oxidation of the sulfur atom with hydrogen peroxide; -49.0; -47.9
NCSCC=O + chlorine, ClCl = NCSC(Cl)C=O + hydrogen chloride, Cl: chlorination of a saturated carbon; -25.2; -24.7